Calculated positions (bohr), a relaxed molecule. Atoms in the order of the SMILES, hydrogens last

## CCC(=O)NCCN

C1: at (-1.766, 0.024, -6.144)
C2: at (0.022, -0.819, -4.058)
C3: at (0.090, 1.076, -1.912)
O4: at (0.091, 3.352, -2.287)
N5: at (0.210, 0.070, 0.439)
C6: at (0.255, 1.618, 2.684)
C7: at (1.545, 0.193, 4.808)
N8: at (0.257, -2.223, 5.213)
H9: at (-1.694, -1.278, -7.735)
H10: at (-3.704, 0.104, -5.462)
H11: at (-1.246, 1.903, -6.794)
H12: at (1.945, -0.957, -4.793)
H13: at (-0.488, -2.687, -3.350)
H14: at (0.007, -1.800, 0.702)
H15: at (-1.668, 2.134, 3.255)
H16: at (1.250, 3.364, 2.254)
H17: at (3.488, -0.212, 4.260)
H18: at (1.600, 1.398, 6.487)
H19: at (-1.450, -1.932, 6.021)
H20: at (1.252, -3.326, 6.413)

Double bond: C3=O4